Deprotonation enthalpies, computed (isolated molecules, 298.15 K, ±2 kJ/mol)

CC(O)(C#N)c1ccc([N+](=O)[O-])cc1:

ion formed	atom	deprotonation enthalpy (kJ/mol)
CC([O-])(C#N)c1ccc([N+](=O)[O-])cc1	O	1423.5

C#CC(Cl)CCC=O:

ion formed	atom	deprotonation enthalpy (kJ/mol)
C#CC(Cl)C[CH-]C=O	C	1478.2
[C-]#CC(Cl)CCC=O	C	1523.0